Calculated bond dissociation enthalpies (gas phase, 298.15 K, machine-learned potential, ±2 kJ/mol)

C=C(C)[SiH3]

| bond | radicals formed | bond dissociation enthalpy (kJ/mol) |
| --- | --- | --- |
| C-H | [CH2]C(=C)[SiH3] + [H] | 370.4 |
| Si-H | C=C(C)[SiH2] + [H] | 379.1 |
| C-C | C=[C][SiH3] + [CH3] | 388.6 |
| C-Si | C=[C]C + [SiH3] | 389.0 |
| C-H | [CH]=C(C)[SiH3] + [H] | 453.0 |

CC(C)CC(=O)NCS

| bond | radicals formed | bond dissociation enthalpy (kJ/mol) |
| --- | --- | --- |
| C-S | [CH2]NC(=O)CC(C)C + [SH] | 289.0 |
| C-C | C[CH]C + [CH2]C(=O)NCS | 355.1 |
| S-H | CC(C)CC(=O)NC[S] + [H] | 370.2 |
| C-C | [CH3] + C[CH]CC(=O)NCS | 373.3 |
| C-C | [CH2]C(C)C + O=[C]NCS | 375.0 |
| C-N | CC(C)CC([NH])=O + [CH2]S | 379.4 |
| C-H | CC(C)CC(=O)N[CH]S + [H] | 385.1 |
| C-H | CC(C)[CH]C(=O)NCS + [H] | 395.2 |
| C-H | C[C](C)CC(=O)NCS + [H] | 404.2 |
| C-N | CC(C)C[C]=O + [NH]CS | 404.6 |
| C-H | [CH2]C(C)CC(=O)NCS + [H] | 425.7 |
| N-H | CC(C)CC(=O)[N]CS + [H] | 450.9 |

COC1CCC=C1O

| bond | radicals formed | bond dissociation enthalpy (kJ/mol) |
| --- | --- | --- |
| C-O | C[O] + OC1=CCC[CH]1 | 308.3 |
| O-H | COC1CCC=C1[O] + [H] | 345.5 |
| C-O | [CH3] + [O]C1CCC=C1O | 350.0 |
| C-H | CO[C]1CCC=C1O + [H] | 356.0 |
| C-H | COC1C[CH]C=C1O + [H] | 358.7 |
| C-H | [CH2]OC1CCC=C1O + [H] | 404.1 |
| C-H | COC1[CH]CC=C1O + [H] | 411.5 |
| C-O | COC1[C]=CCC1 + [OH] | 479.3 |
| C-H | COC1CC[C]=C1O + [H] | 486.3 |

CCc1cc(=O)[nH]c(=O)[nH]1

| bond | radicals formed | bond dissociation enthalpy (kJ/mol) |
| --- | --- | --- |
| C-C | [CH3] + [CH2]c1cc(=O)[nH]c(=O)[nH]1 | 329.0 |
| C-H | C[CH]c1cc(=O)[nH]c(=O)[nH]1 + [H] | 365.5 |
| N-H | CCC1=CC(=O)NC(=O)[N]1 + [H] | 422.1 |
| C-H | [CH2]Cc1cc(=O)[nH]c(=O)[nH]1 + [H] | 425.7 |
| C-C | [CH2]C + O=c1c[c][nH]c(=O)[nH]1 | 444.2 |
| C-H | CCc1[c]c(=O)[nH]c(=O)[nH]1 + [H] | 498.3 |
| N-H | CCC1=CC(=O)[N]C(=O)N1 + [H] | 510.3 |

NCCC#CCCN

| bond | radicals formed | bond dissociation enthalpy (kJ/mol) |
| --- | --- | --- |
| C-C | [CH2]N + [CH2]C#CCCN | 300.3 |
| C-N | [NH2] + [CH2]CC#CCCN | 365.0 |
| C-H | NC[CH]C#CCCN + [H] | 373.7 |
| C-H | N[CH]CC#CCCN + [H] | 387.4 |
| N-H | [NH]CCC#CCCN + [H] | 419.5 |
| C-C | [CH2]CN + [C]#CCCN | 523.7 |

CC(=O)NN1CCN(O)CC1

| bond | radicals formed | bond dissociation enthalpy (kJ/mol) |
| --- | --- | --- |
| N-O | CC(=O)NN1CC[N]CC1 + [OH] | 266.8 |
| N-N | CC([NH])=O + ON1CC[N]CC1 | 300.2 |
| O-H | CC(=O)NN1CCN([O])CC1 + [H] | 318.3 |
| C-N | C[C]=O + [NH]N1CCN(O)CC1 | 321.2 |
| N-H | CC(=O)[N]N1CCN(O)CC1 + [H] | 355.2 |
| C-C | [CH3] + O=[C]NN1CCN(O)CC1 | 366.8 |
| C-H | CC(=O)NN1[CH]CN(O)CC1 + [H] | 396.7 |
| C-H | CC(=O)NN1C[CH]N(O)CC1 + [H] | 402.9 |
| C-H | [CH2]C(=O)NN1CCN(O)CC1 + [H] | 411.1 |

CCc1ccc2cc(C#N)oc2c1

| bond | radicals formed | bond dissociation enthalpy (kJ/mol) |
| --- | --- | --- |
| C-C | [CH3] + [CH2]c1ccc2cc(C#N)oc2c1 | 321.0 |
| C-H | C[CH]c1ccc2cc(C#N)oc2c1 + [H] | 360.5 |
| C-H | [CH2]Cc1ccc2cc(C#N)oc2c1 + [H] | 426.5 |
| C-C | [CH2]C + N#Cc1cc2cc[c]cc2o1 | 430.9 |
| C-H | CCc1[c]cc2cc(C#N)oc2c1 + [H] | 474.1 |
| C-H | CCc1c[c]c2cc(C#N)oc2c1 + [H] | 475.9 |
| C-H | CCc1[c]c2oc(C#N)cc2cc1 + [H] | 483.2 |
| C-H | CCc1ccc2[c]c(C#N)oc2c1 + [H] | 506.3 |
| C-C | CCc1ccc2c[c]oc2c1 + [C]#N | 577.2 |

O=P(O)(O)OC=CB(O)O

| bond | radicals formed | bond dissociation enthalpy (kJ/mol) |
| --- | --- | --- |
| O-P | O=[P](O)O + [O]C=CB(O)O | 365.3 |
| C-O | [O]P(=O)(O)O + [CH]=CB(O)O | 444.5 |
| C-H | O=P(O)(O)OC=[C]B(O)O + [H] | 446.7 |
| C-H | O=P(O)(O)O[C]=CB(O)O + [H] | 457.0 |
| O-H | [O]B(O)C=COP(=O)(O)O + [H] | 487.8 |
| O-H | [O]P(=O)(O)OC=CB(O)O + [H] | 492.7 |
| C-B | [CH]=COP(=O)(O)O + O[B]O | 515.3 |
| O-P | O=[P](O)OC=CB(O)O + [OH] | 523.5 |
| B-O | O=P(O)(O)OC=C[B]O + [OH] | 623.1 |